# Tautomeric equilibria, calculated (gas phase, 298.15 K, machine-learned potential, ±0.5 kcal/mol)

tautomer A	tautomer B	ΔH (A to B) (kcal/mol)	ΔG (A to B) (kcal/mol)	B at equilibrium (%)
NC(=O)c1ccc2ccccc2c1	N=C(O)c1ccc2ccccc2c1	11.2	11.5	<1
CSCNC(=O)C(N)OC(C)=O	CSCN=C(O)C(N)OC(C)=O	14.2	14.5	<1
CSCNC(=O)C(N)OC(C)=O	C=C(O)OC(N)=C(O)NCSC	54.1	54.5	<1
CSCNC(=O)C(N)OC(C)=O	C=C(O)OC(=N)C(O)NCSC	43.0	44.2	<1
CSCNC(=O)C(N)OC(C)=O	CSCNC(O)=C(N)OC(C)=O	24.5	24.7	<1
C=C(C)NC(C(=O)O)C(C)(C)C	CC(C)=NC(=C(O)O)C(C)(C)C	21.9	21.1	<1
C=C(C)NC(C(=O)O)C(C)(C)C	CC(C)=NC(C(=O)O)C(C)(C)C	-4.8	-4.9	>99
C=C(C)NC(C(=O)O)C(C)(C)C	C=C(C)NC(=C(O)O)C(C)(C)C	24.2	24.4	<1
O=C(NCCl)Nc1ccc(F)cc1	OC(=NCCl)Nc1ccc(F)cc1	14.0	14.4	<1
O=C(NCCl)Nc1ccc(F)cc1	OC(=Nc1ccc(F)cc1)NCCl	11.8	11.9	<1
Nc1nc(O)c[nH]1	NC1=NC(=O)CN1	-9.4	-9.0	>99
Nc1nc(O)c[nH]1	NC1=NCC(O)=N1	-1.7	-1.1	87
Nc1nc(O)c[nH]1	N=C1NCC(=O)N1	-10.1	-9.7	>99
Nc1nc(O)c[nH]1	Nc1ncc(O)[nH]1	5.2	4.9	<1
CN(C)CC(=O)Cc1ccccc1	CN(C)C=C(O)Cc1ccccc1	6.2	6.2	<1
CN(C)CC(=O)Cc1ccccc1	CN(C)CC(O)=Cc1ccccc1	4.3	5.0	<1
C#CCC=CSC(C=C)CC(=O)O	C#CCC=CSC(C=C)C=C(O)O	23.0	23.2	<1
CSc1nccc(C(C)C)n1	CSC1=NC=CC(=C(C)C)N1	17.7	16.4	<1
CSc1nccc(C(C)C)n1	CSC1=NC(=C(C)C)C=CN1	18.0	16.7	<1
COCCC(C)OC(=O)CC#N	COCCC(C)OC(O)=CC#N	19.0	17.9	<1
CC(=O)CNCCl	C=C(O)CNCCl	11.2	12.2	<1
CC(=O)CNCCl	CC(O)=CNCCl	7.7	8.3	<1
O=C(O)COC(=O)C(O)F	O=C(F)C(O)OC=C(O)O	30.0	30.2	<1
O=C(O)COC(=O)C(O)F	OC(O)=COC(O)=C(O)F	59.2	58.4	<1
O=C(O)COC(=O)C(O)F	O=C(O)COC(O)C(=O)F	7.1	7.5	<1
O=C(O)COC(=O)C(O)F	O=C(OC=C(O)O)C(O)F	25.7	25.1	<1
O=CN1C(=O)CC(=O)NC1=O	O=Cn1c(O)cc(=O)nc1O	19.6	20.7	<1
O=CN1C(=O)CC(=O)NC1=O	O=Cn1c(O)cc(O)nc1=O	7.7	9.0	<1
O=CN1C(=O)CC(=O)NC1=O	O=Cn1c(=O)cc(O)[nH]c1=O	8.8	8.9	<1
O=CN1C(=O)CC(=O)NC1=O	O=Cn1c(O)nc(O)cc1=O	7.4	8.8	<1